Calculated deprotonation enthalpies (isolated molecules, 298.15 K, ±0.02 eV):

CCCNC(=O)C(N)C(N)=O:

| ion formed | atom | deprotonation enthalpy (eV) |
| --- | --- | --- |
| CCC[N-]C(=O)C(N)C(N)=O | N | 15.103 |
| CCCNC(=O)[C-](N)C(N)=O | C | 15.222 |
| CCCNC(=O)C(N)C([NH-])=O | N | 15.421 |
| CCCNC(=O)C([NH-])C(N)=O | N | 16.164 |

CCCNC(=O)C(N)C=O:

| ion formed | atom | deprotonation enthalpy (eV) |
| --- | --- | --- |
| CCCNC(=O)[C-](N)C=O | C | 14.778 |
| CCC[N-]C(=O)C(N)C=O | N | 15.148 |
| CCCNC(=O)C([NH-])C=O | N | 16.134 |

CCCNC(=O)C(N)CC(C)=O:

| ion formed | atom | deprotonation enthalpy (eV) |
| --- | --- | --- |
| CCCNC(=O)C(N)[CH-]C(C)=O | C | 15.206 |
| [CH2-]C(=O)CC(N)C(=O)NCCC | C | 15.249 |
| CCC[N-]C(=O)C(N)CC(C)=O | N | 15.374 |
| CCCNC(=O)[C-](N)CC(C)=O | C | 15.947 |
| CCCNC(=O)C([NH-])CC(C)=O | N | 16.283 |

CCCNC(=O)C(N)F:

| ion formed | atom | deprotonation enthalpy (eV) |
| --- | --- | --- |
| CCC[N-]C(=O)C(N)F | N | 15.279 |
| CCCNC(=O)[C-](N)F | C | 16.435 |

CCCNC(=O)C(N)O:

| ion formed | atom | deprotonation enthalpy (eV) |
| --- | --- | --- |
| CCC[N-]C(=O)C(N)O | N | 15.299 |
| CCCNC(=O)C(N)[O-] | O | 15.632 |
| CCCNC(=O)C([NH-])O | N | 16.207 |
| CCCNC(=O)[C-](N)O | C | 16.419 |

CCCNC(=O)C(N)S:

| ion formed | atom | deprotonation enthalpy (eV) |
| --- | --- | --- |
| CCCNC(=O)C(N)[S-] | S | 14.696 |
| CCC[N-]C(=O)C(N)S | N | 15.327 |
| CCCNC(=O)[C-](N)S | C | 15.852 |

CCCNC(=O)C(N)S(C)(=O)=O:

| ion formed | atom | deprotonation enthalpy (eV) |
| --- | --- | --- |
| CCC[N-]C(=O)C(N)S(C)(=O)=O | N | 14.954 |
| CCCNC(=O)[C-](N)S(C)(=O)=O | C | 15.110 |
| [CH2-]S(=O)(=O)C(N)C(=O)NCCC | C | 15.570 |

CCCNC(=O)C(N)c1ccccc1:

| ion formed | atom | deprotonation enthalpy (eV) |
| --- | --- | --- |
| CCC[N-]C(=O)C(N)c1ccccc1 | N | 15.308 |
| CCCNC(=O)[C-](N)c1ccccc1 | C | 15.635 |
| CCCNC(=O)C([NH-])c1ccccc1 | N | 16.164 |

CCCNC(=O)CN:

| ion formed | atom | deprotonation enthalpy (eV) |
| --- | --- | --- |
| CCC[N-]C(=O)CN | N | 15.532 |
| CCCNC(=O)[CH-]N | C | 16.419 |
| CCCNC(=O)C[NH-] | N | 16.448 |

CCNC(=O)C(C)N:

| ion formed | atom | deprotonation enthalpy (eV) |
| --- | --- | --- |
| CC[N-]C(=O)C(C)N | N | 15.527 |
| CCNC(=O)[C-](C)N | C | 16.436 |
| CCNC(=O)C(C)[NH-] | N | 16.464 |

CCNC(=O)C(N)C#N:

| ion formed | atom | deprotonation enthalpy (eV) |
| --- | --- | --- |
| CC[N-]C(=O)C(N)C#N | N | 14.964 |
| CCNC(=O)[C-](N)C#N | C | 14.972 |
| CCNC(=O)C([NH-])C#N | N | 15.729 |

CCNC(=O)C(N)C(=O)O:

| ion formed | atom | deprotonation enthalpy (eV) |
| --- | --- | --- |
| CCNC(=O)C(N)C(=O)[O-] | O | 14.384 |
| CC[N-]C(=O)C(N)C(=O)O | N | 14.739 |
| CCNC(=O)[C-](N)C(=O)O | C | 14.885 |